Computed isomers (isolated molecules, 298.15 K, ±0.3 kcal/mol)

C12H14O2:

isomer: enthalpy above the lowest of these (kcal/mol)
- CC(=O)O/C(C)=C/Cc1ccccc1: 1.3
- CC(=O)O/C(C)=C\Cc1ccccc1: 0.0

C14H14F3N4OP:

- CC/C=C\c1c(P(C)C)nnc2c1cc(OC(F)(F)F)n2C#N: 0.9
- CC/C=C/c1c(P(C)C)nnc2c1cc(OC(F)(F)F)n2C#N: 0.0